# Tautomeric equilibria, calculated (isolated molecules, 298.15 K, machine-learned potential, ±0.5 kcal/mol)

tautomer A: tautomer B | ΔH (A to B) (kcal/mol) | ΔG (A to B) (kcal/mol)
CCCSC(=O)Cc1ccccc1: CCCSC(O)=Cc1ccccc1 | 16.4 | 16.1
Oc1ccc(F)nn1: O=c1ccc(F)n[nH]1 | -4.5 | -4.7
O=CCC(=O)OCS: O=C(C=CO)OCS | -3.6 | -2.2
Sc1ccncc1C1CC1: S=c1cc[nH]cc1C1CC1 | 6.2 | 6.4
Sc1ccncc1C1CC1: S=C1C=CN=CC1C1CC1 | 26.9 | 26.7